**Reaction enthalpies from bond strengths, computed (gas phase, 298.15 K, bond dissociation enthalpies in kcal/mol, from a machine-learned potential, ±0.5 kcal/mol)**

OC1CC1C=CS + [H][H] -> OC1CC1 + C=CS; broken C-C in OC1CC1C=CS 111.3, H-H in [H][H] 104.1; formed C-H in OC1CC1 108.8, C-H in C=CS 111.3; ΔH 215.4 - 220.1 = -4.7 kcal/mol

OCCC=CC1CC1c1ccc(C(F)(F)F)cc1 + [H][H] -> O + CCC=CC1CC1c1ccc(C(F)(F)F)cc1; broken O-C in OCCC=CC1CC1c1ccc(C(F)(F)F)cc1 95.2, H-H in [H][H] 104.1; formed O-H in O 118.6, C-H in CCC=CC1CC1c1ccc(C(F)(F)F)cc1 100.6; ΔH 199.3 - 219.2 = -19.9 kcal/mol

[SiH3]C=CC1CC1c1ccco1 + CCl -> Cc1ccco1 + [SiH3]C=CC1CC1Cl; broken C-C in [SiH3]C=CC1CC1c1ccco1 121.7, C-Cl in CCl 83.6; formed C-C in Cc1ccco1 112.9, C-Cl in [SiH3]C=CC1CC1Cl 90.9; ΔH 205.3 - 203.8 = 1.5 kcal/mol

C#CC1CC1N(C)C + ClCl -> C#CCl + CN(C)C1CC1Cl; broken C-C in C#CC1CC1N(C)C 135.4, Cl-Cl in ClCl 57.8; formed C-Cl in C#CCl 109.6, C-Cl in CN(C)C1CC1Cl 92.6; ΔH 193.2 - 202.2 = -9.0 kcal/mol